Computed reaction enthalpies from bond strengths (gas phase, 298.15 K, bond dissociation enthalpies in kJ/mol, ±2 kJ/mol):

C=CCC=CC(O)C1CCC1 + ClCl → C=CCC=CC(O)Cl + ClC1CCC1
Broken: C-C in C=CCC=CC(O)C1CCC1 306.2, Cl-Cl in ClCl 242.0
Formed: C-Cl in C=CCC=CC(O)Cl 286.7, C-Cl in ClC1CCC1 365.0
ΔH = 548.2 - 651.7 = -103.5 kJ/mol